# Bond lengths and angles of CC(=O)Nc1cccc(C(=O)NCCN)c1 (computed, isolated molecules, atoms numbered as in the SMILES, hydrogens last)

bond: length (Å)
C1-C2: 1.511
C2=O3: 1.215
C2-N4: 1.370
N4-C5: 1.406
C5:C6: 1.396
C6:C7: 1.387
C7:C8: 1.389
C8:C9: 1.391
C9-C10: 1.500
C10=O11: 1.223
C10-N12: 1.352
N12-C13: 1.444
C13-C14: 1.516
C14-N15: 1.463
C9:C16: 1.395
C16:C5: 1.394
C1-H17: 1.089
C1-H18: 1.084
C1-H19: 1.090
N4-H20: 1.005
C6-H21: 1.083
C7-H22: 1.081
C8-H23: 1.080
N12-H24: 1.007
C13-H25: 1.088
C13-H26: 1.095
C14-H27: 1.090
C14-H28: 1.094
N15-H29: 1.012
N15-H30: 1.010
C16-H31: 1.077

angle: value (degrees)
C1-C2-O3: 122.4
C1-C2-N4: 113.6
O3-C2-N4: 124.0
C2-N4-C5: 128.8
N4-C5-C6: 117.1
N4-C5-C16: 123.1
C6-C5-C16: 119.7
C5-C6-C7: 120.3
C6-C7-C8: 120.3
C7-C8-C9: 119.4
C8-C9-C10: 117.3
C8-C9-C16: 120.8
C10-C9-C16: 121.9
C9-C10-O11: 121.4